Computed conformers (isolated molecules, atoms numbered as in the SMILES, hydrogens last, machine-learned potential, ±0.1 kcal/mol)

CC(=O)[C@H]1CC[C@@H]1c1ccco1:

| conformer | shape | relative energy (kcal/mol) |
| --- | --- | --- |
| 1 | C1-C2-C4-C5 178°; C6-C7-C8-C9 130° | 0.00 |
| 2 | C1-C2-C4-C5 -180°; C6-C7-C8-C9 128° | 0.01 |
| 3 | C1-C2-C4-C5 83°; C6-C7-C8-C9 134° | 0.55 |

CC(=O)[C@H]1CC[C@H]1c1cccs1:

| conformer | shape | relative energy (kcal/mol) |
| --- | --- | --- |
| 1 | C1-C2-C4-C5 171°; C6-C7-C8-C9 31° | 0.00 |
| 2 | C1-C2-C4-C5 174°; C6-C7-C8-C9 -153° | 0.57 |
| 3 | C1-C2-C4-C5 -174°; C6-C7-C8-C9 50° | 1.65 |
| 4 | C1-C2-C4-C5 -13°; C6-C7-C8-C9 -180° | 2.66 |
| 5 | C1-C2-C4-C5 -47°; C6-C7-C8-C9 -18° | 3.54 |

(2-oxopropyl)cyclobutane (CC(=O)CC1CCC1):

| conformer | shape | relative energy (kcal/mol) |
| --- | --- | --- |
| 1 | C1-C2-C4-C5 -178°; C2-C4-C5-C6 175° | 0.00 |
| 2 | C1-C2-C4-C5 -169°; C2-C4-C5-C6 71° | 0.00 |
| 3 | C1-C2-C4-C5 -77°; C2-C4-C5-C6 -63° | 0.68 |
| 4 | C1-C2-C4-C5 -102°; C2-C4-C5-C6 -62° | 1.41 |
| 5 | C1-C2-C4-C5 180°; C2-C4-C5-C6 55° | 1.51 |

CC(=O)C[C@H]1CC[C@H]1C1CC1:

| conformer | shape | relative energy (kcal/mol) |
| --- | --- | --- |
| 1 | C1-C2-C4-C5 165°; C2-C4-C5-C6 -174°; C7-C8-C9-C10 -168° | 0.00 |
| 2 | C1-C2-C4-C5 154°; C2-C4-C5-C6 -178°; C7-C8-C9-C10 -97° | 1.02 |
| 3 | C1-C2-C4-C5 180°; C2-C4-C5-C6 -175°; C7-C8-C9-C10 -48° | 1.10 |
| 4 | C1-C2-C4-C5 -177°; C2-C4-C5-C6 70°; C7-C8-C9-C10 -97° | 1.29 |
| 5 | C1-C2-C4-C5 -41°; C2-C4-C5-C6 -171°; C7-C8-C9-C10 -166° | 1.54 |

CC(=O)C[C@H]1CC[C@@H]1C1CC1:

| conformer | shape | relative energy (kcal/mol) |
| --- | --- | --- |
| 1 | C1-C2-C4-C5 -61°; C2-C4-C5-C6 -169°; C7-C8-C9-C10 91° | 0.00 |
| 2 | C1-C2-C4-C5 -178°; C2-C4-C5-C6 70°; C7-C8-C9-C10 163° | 0.44 |
| 3 | C1-C2-C4-C5 -68°; C2-C4-C5-C6 -165°; C7-C8-C9-C10 31° | 0.86 |
| 4 | C1-C2-C4-C5 78°; C2-C4-C5-C6 66°; C7-C8-C9-C10 95° | 1.03 |
| 5 | C1-C2-C4-C5 -178°; C2-C4-C5-C6 70°; C7-C8-C9-C10 -37° | 1.05 |

CC(=O)C[C@H]1CC[C@@H]1CC(=O)O:

| conformer | shape | relative energy (kcal/mol) |
| --- | --- | --- |
| 1 | C1-C2-C4-C5 159°; C2-C4-C5-C6 174°; C7-C8-C9-C10 175°; C8-C9-C10-O11 -15°; C9-C10-O12-H26 -180° | 0.00 |
| 2 | C1-C2-C4-C5 178°; C2-C4-C5-C6 -178°; C7-C8-C9-C10 -58°; C8-C9-C10-O11 94°; C9-C10-O12-H26 3°; hydrogen bond O12-H···O3 1.83 Å | 0.95 |
| 3 | C1-C2-C4-C5 -177°; C2-C4-C5-C6 70°; C7-C8-C9-C10 -178°; C8-C9-C10-O11 -3°; C9-C10-O12-H26 180° | 1.75 |
| 4 | C1-C2-C4-C5 177°; C2-C4-C5-C6 -178°; C7-C8-C9-C10 69°; C8-C9-C10-O11 8°; C9-C10-O12-H26 -179° | 1.75 |
| 5 | C1-C2-C4-C5 -81°; C2-C4-C5-C6 -168°; C7-C8-C9-C10 -56°; C8-C9-C10-O11 -74°; C9-C10-O12-H26 -179° | 2.14 |